## Reaction energies, computed (isolated molecules, 298.15 K, machine-learned potential, ±3 kJ/mol)

| reaction | heat of reaction (kJ/mol) |
| --- | --- |
| CC(=O)CCC(C)CN + C#N (hydrogen cyanide) -> CC(CN)CCC(C)(O)C#N | -56 |
| CC(=O)CCC(C)CN + ClCl (chlorine) -> CC(CN)CCC(=O)CCl + Cl (hydrogen chloride) | -105 |
| CC(=O)CCC(C)CN + O (water) -> CC(CN)CCC(C)(O)O | -24 |
| CC(=O)CCC(C)CN + NO (hydroxylamine) -> CC(CCC(C)CN)=NO + O (water) | -40 |
| CSCC(C)C(C)(C)C + ClCl (chlorine) -> CC(CSCCl)C(C)(C)C + Cl (hydrogen chloride) | -119 |
| CSCC(C)C(C)(C)C + C (methane) -> CC (ethane) + CSCCC(C)(C)C | 10 |
| CSCC(C)C(C)(C)C + C (methane) -> CCC(C)(C)C + CCSC | 10 |
| CSCC(C)C(C)(C)C + ClCl (chlorine) -> CSCC(C)(Cl)C(C)(C)C + Cl (hydrogen chloride) | -127 |
| CC(=O)C(=O)Cc1ccncc1 + C#N (hydrogen cyanide) -> CC(O)(C#N)C(=O)Cc1ccncc1 | -52 |
| CC(=O)C(=O)Cc1ccncc1 + C (methane) -> CC (ethane) + O=CC(=O)Cc1ccncc1 | 48 |
| CC(=O)C(=O)Cc1ccncc1 + O (water) -> CC(O)(O)C(=O)Cc1ccncc1 | -32 |
| CC(=O)C(=O)Cc1ccncc1 + O[N+](=O)[O-] (nitric acid) -> CC(=O)C(=O)Cc1ccnc([N+](=O)[O-])c1 + O (water) | -118 |
| C=C=C[Si](C)(C)C + Br (hydrogen bromide) -> C=CC(Br)[Si](C)(C)C | -99 |
| C=C=C[Si](C)(C)C + C=CC=C (1,3-butadiene) -> C=C1CC=CCC1[Si](C)(C)C | -190 |
| C=C=C[Si](C)(C)C + Br (hydrogen bromide) -> C=C(Br)C[Si](C)(C)C | -103 |
| C=C=C[Si](C)(C)C + [H][H] (hydrogen) -> CC=C[Si](C)(C)C | -156 |
| NCn1ccc(=O)cc1 + ClCl (chlorine) -> NC(Cl)n1ccc(=O)cc1 + Cl (hydrogen chloride) | -123 |
| NCn1ccc(=O)cc1 + ClCl (chlorine) -> NCn1ccc(=O)c(Cl)c1 + Cl (hydrogen chloride) | -114 |
| NCn1ccc(=O)cc1 + O[N+](=O)[O-] (nitric acid) -> NCn1ccc(=O)c([N+](=O)[O-])c1 + O (water) | -102 |
| NCn1ccc(=O)cc1 + ClCl (chlorine) -> NCn1ccc(=O)cc1Cl + Cl (hydrogen chloride) | -115 |
| CS(=O)(=O)c1cc(C(=O)O)[nH]n1 + C (methane) -> Cc1cc(S(C)(=O)=O)n[nH]1 + O=CO (formic acid) | 31 |
| CS(=O)(=O)c1cc(C(=O)O)[nH]n1 -> CS(=O)(=O)c1cc[nH]n1 + O=C=O (carbon dioxide) | -21 |
| CS(=O)(=O)c1cc(C(=O)O)[nH]n1 + O[N+](=O)[O-] (nitric acid) -> CS(=O)(=O)c1n[nH]c(C(=O)O)c1[N+](=O)[O-] + O (water) | -81 |
| CS(=O)(=O)c1cc(C(=O)O)[nH]n1 + ClCl (chlorine) -> O=C(O)c1cc(S(=O)(=O)CCl)n[nH]1 + Cl (hydrogen chloride) | -96 |
| CS(=O)(=O)C(O)CC(F)(F)F -> CS(=O)(=O)C=CC(F)(F)F + O (water) | 69 |
| CS(=O)(=O)C(O)CC(F)(F)F + ClCl (chlorine) -> CS(=O)(=O)C(O)(Cl)CC(F)(F)F + Cl (hydrogen chloride) | -111 |
| CS(=O)(=O)C(O)CC(F)(F)F + ClCl (chlorine) -> CS(=O)(=O)C(O)C(Cl)C(F)(F)F + Cl (hydrogen chloride) | -94 |
| CS(=O)(=O)C(O)CC(F)(F)F + C (methane) -> CC(F)(F)F + CC(O)S(C)(=O)=O | -10 |
| C#Cc1nc(F)co1 + O[N+](=O)[O-] (nitric acid) -> C#Cc1nc(F)c([N+](=O)[O-])o1 + O (water) | -81 |
| C#Cc1nc(F)co1 + [H][H] (hydrogen) -> C=Cc1nc(F)co1 | -198 |
| C#Cc1nc(F)co1 + C (methane) -> C#C (acetylene) + Cc1nc(F)co1 | 3 |
| C#Cc1nc(F)co1 + ClCl (chlorine) -> C#Cc1nc(F)c(Cl)o1 + Cl (hydrogen chloride) | -99 |